**Heats of reaction, calculated (isolated molecules, 298.15 K, machine-learned potential, ±3 kJ/mol)**

reaction: reaction enthalpy (kJ/mol), ΔG (kJ/mol)
- CSCCCCCO + C (methane) -> CCCCCSC + CO (methanol): 23.1, 14.3
- CSCCCCCO -> CSCCCCC=O + [H][H] (hydrogen): 64.7, 32.5
- CSCCCCCO -> C=CCCCSC + O (water): 33.8, -11.2
- CSCCCCCO + ClCl (chlorine) -> CSCC(Cl)CCCO + Cl (hydrogen chloride): -134.7, -127.2
- CSCCCCCO + C (methane) -> CCCCSC + CCO (ethanol): 10.6, 1.4
- CSCCCCCO + OO (hydrogen peroxide) -> CS(=O)CCCCCO + O (water): -231.4, -215.7
- CSCCCCCO + ClCl (chlorine) -> CSCCCC(Cl)CO + Cl (hydrogen chloride): -134.8, -131.0
- CSCCCCF + ClCl (chlorine) -> CSCC(Cl)CCF + Cl (hydrogen chloride): -132.4, -128.9
- CSCCCCF + C (methane) -> CCCSC + CCF: 11.2, 1.8
- CSCCCCF + OO (hydrogen peroxide) -> CS(=O)CCCCF + O (water): -220.4, -211.9
- CSCCCCF + C (methane) -> CCCCSC + CF (fluoromethane): 26.9, 20.3
- CSCCCCF + ClCl (chlorine) -> FCCCCSCCl + Cl (hydrogen chloride): -115.0, -109.8
- CSCCCCc1ccccc1 + ClCl (chlorine) -> CSCCCCc1cccc(Cl)c1 + Cl (hydrogen chloride): -121.3, -119.5
- CSCCCCc1ccccc1 + ClCl (chlorine) -> CSCCCCc1ccccc1Cl + Cl (hydrogen chloride): -123.2, -121.8
- CSCCCCc1ccccc1 + ClCl (chlorine) -> CSCCCC(Cl)c1ccccc1 + Cl (hydrogen chloride): -126.4, -124.1
- CSCCCCc1ccccc1 + OO (hydrogen peroxide) -> CS(=O)CCCCc1ccccc1 + O (water): -216.7, -209.8
- CSCCCCc1ccccc1 + C (methane) -> CCCSC + CCc1ccccc1 (ethylbenzene): 16.3, 1.2
- CSCCCCc1ccccc1 + C (methane) -> CCCc1ccccc1 + CCSC: 15.5, 0.9
- CSCCCCc1ccccc1 + O[N+](=O)[O-] (nitric acid) -> CSCCCCc1ccccc1[N+](=O)[O-] + O (water): -117.4, -110.1
- CSCCCCc1ccccc1 + O[N+](=O)[O-] (nitric acid) -> CSCCCCc1ccc([N+](=O)[O-])cc1 + O (water): -127.2, -121.0
- CSCCCP(C)(C)=O + OO (hydrogen peroxide) -> CS(=O)CCCP(C)(C)=O + O (water): -220.9, -213.9
- CSCCCP(C)(C)=O + C (methane) -> CCCSC + CP(C)(C)=O (trimethylphosphine oxide): 10.6, 0.2
- CSCCCP(C)(C)=O + ClCl (chlorine) -> CSC(Cl)CCP(C)(C)=O + Cl (hydrogen chloride): -124.8, -121.5
- CSCCCP(C)(C)=O + ClCl (chlorine) -> CSCCC(Cl)P(C)(C)=O + Cl (hydrogen chloride): -124.4, -121.9
- CSCCCP(C)(C)=O + C (methane) -> CCCP(C)(C)=O + CSC (dimethyl sulfide): 17.5, 6.1
- Cc1ccc(CCCCC(=O)O)cc1 + C (methane) -> CCCCCc1ccc(C)cc1 + O=CO (formic acid): 43.2, 32.9
- Cc1ccc(CCCCC(=O)O)cc1 -> CCCCc1ccc(C)cc1 + O=C=O (carbon dioxide): -25.5, -73.6
- Cc1ccc(CCCCC(=O)O)cc1 + ClCl (chlorine) -> Cc1ccc(CCCC(Cl)C(=O)O)cc1 + Cl (hydrogen chloride): -108.4, -103.9
- Cc1ccc(CCCCC(=O)O)cc1 + O[N+](=O)[O-] (nitric acid) -> Cc1ccc(CCCCC(=O)O)cc1[N+](=O)[O-] + O (water): -124.5, -109.7
- Cc1ccc(CCCCC(=O)O)cc1 + ClCl (chlorine) -> Cc1ccc(CCCCC(=O)O)c(Cl)c1 + Cl (hydrogen chloride): -125.9, -124.2
- Cc1ccc(CCCCC(=O)O)cc1 + CO (methanol) -> COC(=O)CCCCc1ccc(C)cc1 + O (water): -19.7, -15.1
- Cc1ccc(CCCCC(=O)O)cc1 + ClCl (chlorine) -> O=C(O)CCCCc1ccc(CCl)cc1 + Cl (hydrogen chloride): -115.2, -110.4
- Cc1ccc(CCCCC(=O)O)cc1 + ClCl (chlorine) -> Cc1ccc(CCCCC(=O)O)cc1Cl + Cl (hydrogen chloride): -127.6, -123.2
- ClCCCCC1CO1 + O (water) -> OCC(O)CCCCCl: -92.2, -45.6
- ClCCCCC1CO1 + ClCl (chlorine) -> ClCCCCC1(Cl)CO1 + Cl (hydrogen chloride): -137.4, -132.0
- ClCCCCC1CO1 + ClCl (chlorine) -> ClCC(Cl)CCC1CO1 + Cl (hydrogen chloride): -129.8, -126.4
- ClCCCCC1CO1 + C (methane) -> CCC1CO1 (ethyloxirane) + CCCCl: 10.8, 1.1
- ClCCCCC1CO1 + C (methane) -> CCCC1CO1 + CCCl (chloroethane): 11.2, 1.1
- ClCCCCC1CO1 + O (water) -> OCCCCC1CO1 + Cl (hydrogen chloride): 20.1, 26.8
- ClCCCCC1CO1 -> C=CCCC1CO1 + Cl (hydrogen chloride): 61.9, 16.3